Electron affinities of radicals (computed, isolated molecules, 298.15 K, machine-learned potential, ±0.02 eV)

{"radical": "NCN[CH]C(=O)O", "anion": "NCN[CH-]C(=O)O", "electron_affinity_ev": 1.070}
{"radical": "NN[CH]C(=O)O", "anion": "NN[CH-]C(=O)O", "electron_affinity_ev": 1.417}
{"radical": "[O]C(=O)CNC(F)(F)F", "anion": "O=C([O-])CNC(F)(F)F", "electron_affinity_ev": 4.182}
{"radical": "O=C(O)[CH]NC(F)(F)F", "anion": "O=C(O)[CH-]NC(F)(F)F", "electron_affinity_ev": 1.859}
{"radical": "O=C(O)C[N]C(F)(F)F", "anion": "O=C(O)C[N-]C(F)(F)F", "electron_affinity_ev": 3.580}
{"radical": "O=C(O)[CH]NC1CC1", "anion": "O=C(O)[CH-]NC1CC1", "electron_affinity_ev": 1.144}
{"radical": "O=C(O)[CH]NC1CCC1", "anion": "O=C(O)[CH-]NC1CCC1", "electron_affinity_ev": 1.148}
{"radical": "O=C(O)[CH]NC1CO1", "anion": "O=C(O)[CH-]NC1CO1", "electron_affinity_ev": 1.353}
{"radical": "O=C(O)[CH]NCC(=O)O", "anion": "O=C(O)[CH-]NCC(=O)O", "electron_affinity_ev": 1.857}
{"radical": "O=C(O)[CH]NCCO", "anion": "O=C(O)[CH-]NCCO", "electron_affinity_ev": 1.742}